# Bond strengths of OB(O)C(=S)Cc1ccncc1, computed (isolated molecules, 298.15 K, some bonds left out, ±0.02 eV)

bond	radicals formed	bond dissociation enthalpy (eV)
C-B	O[B]O + S=[C]Cc1ccncc1	4.320
C-C	OB(O)[C]=S + [CH2]c1ccncc1	2.946
C-C	[CH2]C(=S)B(O)O + [c]1ccncc1	3.554
O-H	[O]B(O)C(=S)Cc1ccncc1 + hydrogen atom, [H]	4.833
C-H	OB(O)C(=S)[CH]c1ccncc1 + hydrogen atom, [H]	3.438
C-H	OB(O)C(=S)Cc1[c]cncc1 + hydrogen atom, [H]	4.925
C-H	OB(O)C(=S)Cc1c[c]ncc1 + hydrogen atom, [H]	4.649